**Reaction enthalpies from bond strengths, computed (isolated molecules, 298.15 K, bond dissociation enthalpies in kJ/mol, from a machine-learned potential, ±2 kJ/mol)**

CCc1cccnc1-c1ccccc1 + bromine (BrBr) → hydrogen bromide (Br) + CC(Br)c1cccnc1-c1ccccc1
Broken: H-C in CCc1cccnc1-c1ccccc1 364, Br-Br in bromine (BrBr) 192
Formed: H-Br in hydrogen bromide (Br) 365, C-Br in CC(Br)c1cccnc1-c1ccccc1 246
ΔH = 556 - 611 = -55 kJ/mol

CCc1cccnc1C(C)(C)C + bromine (BrBr) → CC(C)(C)c1ncccc1CCBr + hydrogen bromide (Br)
Broken: C-H in CCc1cccnc1C(C)(C)C 425, Br-Br in bromine (BrBr) 192
Formed: C-Br in CC(C)(C)c1ncccc1CCBr 300, H-Br in hydrogen bromide (Br) 365
ΔH = 617 - 665 = -48 kJ/mol

CCc1cccnc1C=O + hydrogen peroxide (OO) → CCc1cccnc1C(=O)O + water (O)
Broken: C-H in CCc1cccnc1C=O 388, O-O in hydrogen peroxide (OO) 210
Formed: C-O in CCc1cccnc1C(=O)O 471, H-O in water (O) 496
ΔH = 598 - 967 = -369 kJ/mol

CCc1cccnc1CO + hydrogen chloride (Cl) → CC(Cl)c1cccnc1CO + hydrogen ([H][H])
Broken: C-H in CCc1cccnc1CO 365, Cl-H in hydrogen chloride (Cl) 431
Formed: C-Cl in CC(Cl)c1cccnc1CO 298, H-H in hydrogen ([H][H]) 435
ΔH = 796 - 733 = 63 kJ/mol

CCc1cccnc1S(C)(=O)=O + bromine (BrBr) → bromoethane (CCBr) + CS(=O)(=O)c1ncccc1Br
Broken: C-C in CCc1cccnc1S(C)(=O)=O 443, Br-Br in bromine (BrBr) 192
Formed: C-Br in bromoethane (CCBr) 296, C-Br in CS(=O)(=O)c1ncccc1Br 334
ΔH = 635 - 630 = 5 kJ/mol